Geometry and vibrations of C#Cc1ccc2cc(O)oc2c1, C10H6O2, computed (isolated molecules, Å, at the energy minimum)

18
C10H6O2
C -1.02 1.01 0.98
O 1.48 0.54 -1.54
H 0.30 3.43 -0.49
C 0.57 0.12 -0.59
H -2.04 -0.50 2.10
C -0.66 -1.39 0.74
H -1.53 1.83 1.45
C -0.98 -2.73 1.15
H -1.49 -4.84 1.80
C 0.31 -1.19 -0.26
C 1.41 1.89 -1.53
C -1.25 -3.85 1.49
H 2.72 1.85 -2.87
O 2.22 2.52 -2.39
C -1.30 -0.30 1.34
H 0.82 -2.01 -0.73
C 0.51 2.39 -0.65
C -0.06 1.23 -0.01

Harmonic vibrations (cm^-1): 87, 126, 165, 244, 254, 292, 340, 403, 424, 463, 482, 535, 578, 608, 637, 663, 668, 696, 750, 754, 773, 838, 853, 887, 952, 967, 996, 1123, 1151, 1157, 1221, 1232, 1288, 1305, 1367, 1414, 1470, 1519, 1618, 1667, 1708, 2164, 3196, 3211, 3221, 3282, 3463, 3829
Zero-point energy: 341 kJ/mol
Entropy at 298.15 K (vibrations below 60 cm^-1 counted as 60): 397.5 J/(mol K)
Rotational constants (GHz): 3.013, 0.548, 0.464